Reaction energies (calculated, isolated molecules, 298.15 K, from a machine-learned potential, ±3 kJ/mol)

reaction	type	heat of reaction (kJ/mol)	Gibbs energy of reaction (kJ/mol)
CCC1CCCC(N(C)C)N1 + methane, C ⇌ ethane, CC + CC1CCCC(N(C)C)N1	exchange of groups with methane	9	6
CC(=O)c1ncsn1 + hydrogen, [H][H] ⇌ CC(O)c1ncsn1	hydrogenation of the C=O bond	-75	-38